# Torsional energies (calculated, gas phase, the rest relaxed at each angle, atoms numbered as in the SMILES, hydrogens last, ±0.4 kJ/mol)

## c1coc(-c2ccn[nH]2)c1

O3-C4-C5-C6 angle (degrees)  energy (kJ/mol)
-165                         0.8
-150                         3.0
-135                         6.4
-120                         10.4
-105                         13.8
-90                          15.3
-75                          14.2
-60                          11.3
-45                          8.2
-30                          6.1
-15                          5.0
0                            4.8
15                           5.0
30                           6.1
45                           8.2
60                           11.3
75                           14.2
90                           15.3
105                          13.8
120                          10.4
135                          6.4
150                          3.0
165                          0.8
180                          0.0

## FC(F)(F)C1=C[C@@H](c2cccs2)C1

F1-C2-C5-C6 angle (degrees)  energy (kJ/mol)
-165                         5.6
-150                         2.9
-135                         0.7
-120                         0.0
-105                         1.0
-90                          3.3
-75                          6.0
-60                          7.2
-45                          5.7
-30                          3.0
-15                          0.7
0                            0.0
15                           1.0
30                           3.4
45                           6.6
60                           7.2
75                           5.7
90                           3.0
105                          0.8
120                          0.0
135                          1.5
150                          3.2
165                          5.9
180                          7.2